# Geometry (calculated, gas phase, Å, at the energy minimum)

## C[Si](C)(COC(F)(F)F)N1CC[C@@H]2CC[C@H]21, C10H18F3NOSi

Rotational constants (GHz): 0.664, 0.283, 0.249

34
C[Si](C)(COC(F)(F)F)N1CC[C@@H]2CC[C@H]21
H 1.3928 0.9823 -2.9484
N -0.2560 0.7497 0.0933
Si 0.9763 0.1764 1.1314
H -3.4465 1.2124 -0.8275
C 2.6077 0.8733 0.5723
F 0.0319 -4.0978 0.1319
C 0.5420 0.6020 2.8861
H 3.4339 0.4741 1.1626
H 2.7994 0.6360 -0.4754
F -1.3465 -4.0190 1.7868
O -0.0964 -2.2975 1.4365
C -2.5041 0.6836 -0.9553
H 0.3729 1.6732 2.9967
C 0.5427 1.4636 -2.4707
H -2.0284 1.4105 1.0686
H 2.6133 1.9589 0.6730
C -1.7202 0.6027 0.4035
H 1.3949 -2.0314 0.0095
H -0.9743 0.5113 -3.7653
H -0.2579 -0.3500 -1.7101
C -1.4548 1.3909 -1.7852
F 0.7698 -4.2244 2.1422
H 1.3417 0.3115 3.5686
C 1.1677 -1.7102 1.0288
H -0.3635 0.0796 3.1964
H -2.7104 -0.3166 -1.3355
H 1.9594 -2.0798 1.6845
H 0.7987 2.4780 -2.1689
H -1.3662 2.4124 -1.4019
C -0.8430 1.4392 -3.2112
H -1.0944 2.2872 -3.8415
C -0.2032 0.6910 -1.3529
C -0.1511 -3.6289 1.3740
H -1.9280 -0.3444 0.9028

## C[Si](C)(COC(F)(F)F)c1n[nH]c(F)n1, C6H9F4N3OSi

Rotational constants (GHz): 1.182, 0.220, 0.204

24
C[Si](C)(COC(F)(F)F)c1n[nH]c(F)n1
C 0.3320 -0.4153 -1.3023
F 1.9981 -1.3789 -3.3057
H 1.7653 1.1645 2.1029
Si 0.1926 0.5464 0.3134
F -2.6901 -1.3689 4.1146
N -1.4340 -1.6671 0.9351
H 2.5179 1.3169 0.5105
C 1.4049 -0.1812 -3.3789
H -0.7784 2.7093 0.9687
C -0.5988 2.1994 0.0219
C 1.8565 0.7011 1.1204
F 0.2761 -0.3585 -4.0760
O 1.1888 0.3611 -2.1771
F 2.1923 0.6280 -4.0671
H 0.7709 -1.4009 -1.1417
H 2.3233 -0.2756 1.2482
C -2.0676 -1.1929 2.9767
H -1.5539 2.0926 -0.4923
H -2.6858 -2.9556 1.9690
N -1.3133 -0.1896 2.6579
C -0.9308 -0.5180 1.3694
H -0.6427 -0.5512 -1.7722
N -2.1716 -2.0942 1.9939
H 0.0486 2.8284 -0.5894